**Enthalpies of homolysis of CSCC=NO (computed, gas phase, 298.15 K, ±0.4 kcal/mol)**

bond: radicals formed, enthalpy of homolysis (kcal/mol)
C-S: [CH3] + ON=CC[S], 75.3
C-S: C[S] + [CH2]C=NO, 59.1
C-C: [CH2]SC + [CH]=NO, 89.9
N-O: CSCC=[N] + [OH], 61.8
C-H: [CH2]SCC=NO + [H], 94.3
C-H: CS[CH]C=NO + [H], 82.9
C-H: CSC[C]=NO + [H], 105.5
O-H: CSCC=N[O] + [H], 84.3